## Reaction energies, calculated (isolated molecules, 298.15 K, machine-learned potential, ±0.6 kcal/mol)

reaction: type | heat of reaction (kcal/mol)
- O=C1CC(CCO)C(=O)O1 + methane, C ⇌ CC1CC(=O)OC1=O + ethanol, CCO: exchange of groups with methane | 3.8
- O=C1CC(CCO)C(=O)O1 ⇌ C=CC1CC(=O)OC1=O + water, O: loss of water | 11.0
- O=C1CC(CCO)C(=O)O1 + chlorine, ClCl ⇌ O=C1CC(Cl)(CCO)C(=O)O1 + hydrogen chloride, Cl: chlorination of a saturated carbon | -26.7
- O=C1CC(CCO)C(=O)O1 + chlorine, ClCl ⇌ O=C1OC(=O)C(CCO)C1Cl + hydrogen chloride, Cl: chlorination of a saturated carbon | -24.6
- O=C1CC(CCO)C(=O)O1 + methane, C ⇌ CCC1CC(=O)OC1=O + methanol, CO: exchange of groups with methane | 6.6
- O=C1CC(CCO)C(=O)O1 ⇌ O=CCC1CC(=O)OC1=O + hydrogen, [H][H]: loss of hydrogen from the alcohol | 17.5